# Proton affinities (calculated, isolated molecules, 298.15 K, from a machine-learned potential, ±2 kJ/mol)

## CC(=O)c1ccc2cccc(N)c2c1

| ion formed | atom | proton affinity (kJ/mol) |
| --- | --- | --- |
| CC(=[OH+])c1ccc2cccc(N)c2c1 | O | 893 |
| CC(=O)c1ccc2cccc([NH3+])c2c1 | N | 886 |

## CC(=O)c1ccc2cccc(O)c2c1

| ion formed | atom | proton affinity (kJ/mol) |
| --- | --- | --- |
| CC(=[OH+])c1ccc2cccc(O)c2c1 | O | 886 |
| CC(=O)c1ccc2cccc([OH2+])c2c1 | O | 747 |

## CC(=O)c1ccc2ccccc2c1

| ion formed | atom | proton affinity (kJ/mol) |
| --- | --- | --- |
| CC(=[OH+])c1ccc2ccccc2c1 | O | 875 |

## CC(=O)c1cccc2ccc(C#N)cc12

| ion formed | atom | proton affinity (kJ/mol) |
| --- | --- | --- |
| CC(=[OH+])c1cccc2ccc(C#N)cc12 | O | 845 |
| CC(=O)c1cccc2ccc(C#[NH+])cc12 | N | 836 |

## CC(=O)c1cccc2ccc(C(=O)O)cc12

| ion formed | atom | proton affinity (kJ/mol) |
| --- | --- | --- |
| CC(=[OH+])c1cccc2ccc(C(=O)O)cc12 | O | 865 |
| CC(=O)c1cccc2ccc(C(O)=[OH+])cc12 | O | 856 |

## CC(=O)c1cccc2ccc(C(C)C)cc12

| ion formed | atom | proton affinity (kJ/mol) |
| --- | --- | --- |
| CC(=[OH+])c1cccc2ccc(C(C)C)cc12 | O | 885 |